Bond dissociation enthalpy by substituent, computed (gas phase, 298.15 K, ±0.5 kcal/mol):

| substituent | molecule | product | bond dissociation enthalpy (kcal/mol) |
| --- | --- | --- | --- |
| tert-butyl | C=CCC(O)CC(C)(C)C | C=CC[CH]CC(C)(C)C + [OH] | 95.6 |
| mercapto | C=CCC(O)CS | C=CC[CH]CS + [OH] | 96.2 |
| methylthio | C=CCC(O)CSC | C=CC[CH]CSC + [OH] | 96.3 |
| methylsulfonyl | C=CCC(O)CS(C)(=O)=O | C=CC[CH]CS(C)(=O)=O + [OH] | 96.4 |
| nitro | C=CCC(O)C[N+](=O)[O-] | C=CC[CH]C[N+](=O)[O-] + [OH] | 96.4 |
| hydroxymethyl | C=CCC(O)CCO | C=CC[CH]CCO + [OH] | 96.9 |
| fluoro | C=CCC(O)CF | C=CC[CH]CF + [OH] | 97.2 |
| cyclopropyl | C=CCC(O)CC1CC1 | C=CC[CH]CC1CC1 + [OH] | 97.2 |
| H | C=CCC(C)O | C=CC[CH]C + [OH] | 97.2 |
| vinyl | C=CCC(O)CC=C | C=CC[CH]CC=C + [OH] | 97.3 |
| methyl | C=CCC(O)CC | C=CC[CH]CC + [OH] | 97.4 |
| hydroperoxy | C=CCC(O)COO | C=CC[CH]COO + [OH] | 97.4 |
| dimethylamino | C=CCC(O)CN(C)C | C=CC[CH]CN(C)C + [OH] | 98.1 |
| benzyl | C=CCC(O)CCc1ccccc1 | C=CC[CH]CCc1ccccc1 + [OH] | 98.2 |
| carboxy | C=CCC(O)CC(=O)O | C=CC[CH]CC(=O)O + [OH] | 98.2 |
| ethynyl | C#CCC(O)CC=C | C#CC[CH]CC=C + [OH] | 98.4 |
| hydroxy | C=CCC(O)CO | C=CC[CH]CO + [OH] | 98.6 |
| amino | C=CCC(O)CN | C=CC[CH]CN + [OH] | 98.6 |
| acetamido | C=CCC(O)CNC(C)=O | C=CC[CH]CNC(C)=O + [OH] | 98.7 |
| sulfooxy | C=CCC(O)COS(=O)(=O)O | C=CC[CH]COS(=O)(=O)O + [OH] | 101.2 |